# Conformers, computed (isolated molecules, atoms numbered as in the SMILES, hydrogens last, from a machine-learned potential, ±0.1 kcal/mol)

## CC(C)c1cc2ccc(CO)cc2o1

| conformer | shape | relative energy (kcal/mol) |
| --- | --- | --- |
| 1 | C1-C2-C4-C5 -119°; C8-C9-C10-O11 61°; C9-C10-O11-H27 51° | 0.00 |
| 2 | C1-C2-C4-C5 119°; C8-C9-C10-O11 58°; C9-C10-O11-H27 51° | 0.29 |
| 3 | C1-C2-C4-C5 116°; C8-C9-C10-O11 174°; C9-C10-O11-H27 176° | 1.26 |
| 4 | C1-C2-C4-C5 60°; C8-C9-C10-O11 57°; C9-C10-O11-H27 52° | 1.67 |
| 5 | C1-C2-C4-C5 118°; C8-C9-C10-O11 33°; C9-C10-O11-H27 -174° | 1.69 |

## CC(C)c1cc2ccc(Cl)cc2o1

| conformer | shape | relative energy (kcal/mol) |
| --- | --- | --- |
| 1 | C1-C2-C4-C5 118° | 0.00 |
| 2 | C1-C2-C4-C5 62° | 1.41 |

## CC(C)c1cc2ccc(F)cc2o1

| conformer | shape | relative energy (kcal/mol) |
| --- | --- | --- |
| 1 | C1-C2-C4-C5 118° | 0.00 |
| 2 | C1-C2-C4-C5 -62° | 1.43 |

## CC(C)c1cc2ccc(S(C)(=O)=O)cc2o1

| conformer | shape | relative energy (kcal/mol) |
| --- | --- | --- |
| 1 | C1-C2-C4-C5 117°; C8-C9-S10-C11 84° | 0.00 |
| 2 | C1-C2-C4-C5 -117°; C8-C9-S10-C11 89° | 0.02 |
| 3 | C1-C2-C4-C5 120°; C8-C9-S10-C11 88° | 0.29 |
| 4 | C1-C2-C4-C5 -119°; C8-C9-S10-C11 -84° | 0.29 |

## CC(C)c1ccc2cc(C(C)(C)C)oc2c1

| conformer | shape | relative energy (kcal/mol) |
| --- | --- | --- |
| 1 | C1-C2-C4-C5 62°; C8-C9-C10-C11 0° | 0.00 |
| 2 | C1-C2-C4-C5 118°; C8-C9-C10-C11 120° | 0.04 |
| 3 | C1-C2-C4-C5 -155°; C8-C9-C10-C11 0° | 0.25 |

## CC(C)c1ccc2cc(C(F)(F)F)oc2c1

| conformer | shape | relative energy (kcal/mol) |
| --- | --- | --- |
| 1 | C1-C2-C4-C5 62°; C8-C9-C10-F11 120° | 0.00 |
| 2 | C1-C2-C4-C5 118°; C8-C9-C10-F11 120° | 0.09 |